Distorted molecules: calculated positions (Å) and forces (kJ/mol/Å, ±0.9); atoms in the order of the SMILES, hydrogens last

## C=CC[C@@H]1C(=O)NC(=O)[C@@H]1C#N

Energy above the relaxed shape: 411.0 kJ/mol

atom,x (Å),y (Å),z (Å),Fx (kJ/mol/Å),Fy (kJ/mol/Å),Fz (kJ/mol/Å)
C1,-2.031,1.586,0.782,942.7,-280.1,602.0
C2,-1.419,0.305,0.805,-300.8,318.9,-195.0
C3,-0.212,-0.133,1.505,57.2,-14.6,-599.8
C4,1.054,-0.378,0.466,-520.9,233.5,59.6
C5,1.248,1.008,-0.189,-99.4,-400.9,-281.8
O6,1.624,2.023,0.232,88.7,248.8,140.2
N7,0.908,0.733,-1.555,88.8,451.6,138.4
C8,0.409,-0.466,-1.773,52.4,-58.2,-694.5
O9,0.151,-0.740,-2.978,-62.6,-63.5,292.0
C10,0.685,-1.328,-0.648,657.3,-42.9,-7.4
C11,-0.052,-2.453,-0.490,-706.4,-487.0,288.6
N12,-0.961,-3.171,-0.134,382.5,225.2,-160.2
H13,-2.726,2.005,0.293,-522.5,189.3,-376.4
H14,-1.419,2.453,1.435,-161.9,-234.2,-144.1
H15,-1.848,-0.419,0.108,-12.2,-3.7,30.9
H16,0.091,0.524,2.138,190.5,412.7,386.0
H17,-0.419,-0.968,1.980,-65.1,-414.6,208.4
H18,1.846,-0.575,1.034,308.3,-122.5,203.0
H19,0.953,1.497,-2.288,-31.3,-160.8,118.9
H20,1.880,-1.956,-0.869,-285.1,203.2,-9.1

## CN(/C=C\F)Cc1ccc([N+](=O)[O-])cc1

Energy above the relaxed shape: 206.9 kJ/mol

atom,x (Å),y (Å),z (Å),Fx (kJ/mol/Å),Fy (kJ/mol/Å),Fz (kJ/mol/Å)
C1,-1.071,2.253,-1.227,21.7,-37.1,488.1
N2,-1.227,0.906,-1.668,26.6,-200.2,-173.5
C3,-0.388,0.463,-2.743,-221.9,250.5,392.0
C4,-0.072,-0.699,-3.181,-134.7,-265.5,-2.7
F5,-0.782,-1.819,-2.772,114.5,40.8,-53.9
C6,-1.637,-0.105,-0.658,-56.4,-68.9,-223.5
C7,-0.601,-0.363,0.321,133.7,72.3,319.3
C8,0.432,-1.337,0.130,-401.9,503.8,251.0
C9,1.338,-1.449,1.063,581.1,-283.4,330.9
C10,1.441,-0.782,2.307,-484.0,328.9,-223.4
N11,2.473,-0.920,3.234,31.1,-62.1,75.1
O12,2.450,-0.249,4.253,-0.8,42.6,21.9
O13,3.297,-1.770,2.989,116.5,-74.7,-14.3
C14,0.405,0.251,2.548,84.3,-322.2,-344.9
C15,-0.611,0.434,1.554,245.3,-224.1,-51.5
H16,-0.163,2.384,-0.425,-163.4,-19.4,-182.3
H17,-0.966,2.969,-1.979,13.8,76.1,-129.9
H18,-1.994,2.508,-0.573,128.7,-21.5,-119.7
H19,0.073,1.275,-3.160,132.3,167.8,-120.0
H20,0.560,-0.756,-4.008,72.9,-91.6,-102.7
H21,-1.960,-1.072,-1.150,49.4,131.7,26.5
H22,-2.504,0.278,-0.198,-101.4,55.7,67.6
H23,0.395,-1.841,-0.695,17.5,-300.9,-436.8
H24,2.168,-2.222,0.900,-116.3,112.0,23.4
H25,0.444,0.763,3.431,-8.9,134.4,194.2
H26,-1.348,1.162,1.757,-79.7,54.9,-11.0

## NCBOc1ccccc1

Energy above the relaxed shape: 526.0 kJ/mol

atom,x (Å),y (Å),z (Å),Fx (kJ/mol/Å),Fy (kJ/mol/Å),Fz (kJ/mol/Å)
N1,1.261,0.492,3.408,-29.1,-211.7,-433.2
C2,-0.133,-0.251,3.247,893.3,116.2,-872.9
B3,-0.557,-0.155,1.774,15.0,-53.9,-409.4
O4,0.425,-0.056,0.679,57.6,-87.1,689.0
C5,0.265,0.176,-0.551,-538.2,126.0,-527.5
C6,-0.881,0.895,-1.022,484.5,-373.9,-427.8
C7,-1.103,0.871,-2.394,-150.1,107.4,-271.0
C8,-0.433,0.043,-3.382,-243.2,375.6,45.2
C9,0.573,-0.629,-2.847,49.6,-266.6,-472.0
C10,0.758,-0.591,-1.591,513.1,-247.6,962.2
H11,1.643,0.097,4.238,85.5,-43.0,37.0
H12,1.792,0.090,2.462,-94.7,133.9,351.7
H13,-0.615,0.366,3.640,-808.4,797.9,664.6
H14,-0.100,-1.133,3.539,-12.9,-756.3,303.7
H15,-1.715,-0.297,1.301,104.6,29.2,75.6
H16,-1.423,1.525,-0.571,-370.3,429.2,398.8
H17,-1.878,1.627,-2.795,106.3,-140.9,69.1
H18,-0.572,0.156,-4.454,-40.7,-13.6,31.7
H19,1.065,-1.426,-3.367,46.6,1.0,-57.4
H20,1.474,-1.326,-1.041,-68.7,77.9,-157.4

## C=C(C)C(=O)CC(=O)C(C)C

Energy above the relaxed shape: 27.7 kJ/mol

atom,x (Å),y (Å),z (Å),Fx (kJ/mol/Å),Fy (kJ/mol/Å),Fz (kJ/mol/Å)
C1,1.893,2.054,0.197,108.6,139.7,-126.2
C2,0.969,1.900,1.120,-74.7,-9.1,90.0
C3,0.405,3.001,1.944,-20.5,38.4,53.8
C4,0.394,0.570,1.372,32.0,-83.5,-77.3
O5,-0.555,0.393,2.090,-83.1,33.8,78.5
C6,0.968,-0.654,0.657,62.8,-91.6,153.0
C7,0.409,-0.824,-0.722,23.8,10.9,-63.6
O8,1.103,-0.509,-1.679,-82.5,-34.1,31.3
C9,-1.027,-1.382,-0.825,108.3,141.5,121.2
C10,-1.684,-0.882,-2.057,-28.2,118.7,-87.9
C11,-0.960,-2.869,-0.749,63.9,-67.3,-164.9
H12,2.254,1.262,-0.429,7.4,-29.3,-3.0
H13,2.275,3.064,-0.054,-24.8,-72.1,30.4
H14,0.578,2.828,3.015,-11.1,-7.8,-29.9
H15,0.865,3.952,1.700,9.0,9.0,-14.4
H16,-0.677,3.099,1.809,20.0,-13.0,1.4
H17,2.069,-0.580,0.613,-53.7,-15.8,-11.9
H18,0.680,-1.521,1.336,31.8,96.6,-93.3
H19,-1.544,-1.009,0.084,14.3,-11.7,-44.5
H20,-1.151,-1.196,-2.956,-5.1,-13.7,9.4
H21,-1.729,0.238,-2.114,-1.4,-96.8,23.3
H22,-2.688,-1.276,-2.072,-40.6,-0.6,-27.6
H23,-0.383,-3.255,-1.625,-33.4,17.0,64.1
H24,-1.931,-3.304,-0.803,-79.6,-24.8,-4.6
H25,-0.507,-3.216,0.140,56.9,-34.1,92.5

## COC(=O)[C@@H]1N[C@@H]1[N+](=O)[O-]

Energy above the relaxed shape: 575.5 kJ/mol

atom,x (Å),y (Å),z (Å),Fx (kJ/mol/Å),Fy (kJ/mol/Å),Fz (kJ/mol/Å)
C1,-0.740,-2.027,1.871,-124.1,1810.9,27.7
O2,0.041,-1.407,0.787,-131.7,-1088.0,-17.7
C3,0.352,-0.250,0.612,-183.8,209.0,176.2
O4,-0.021,0.565,1.361,-70.0,488.1,275.4
C5,1.071,-0.065,-0.536,380.8,31.0,-675.3
N6,1.652,1.219,-0.807,-195.0,312.9,171.7
C7,0.561,0.928,-1.795,-197.6,56.6,1574.7
N8,-0.772,1.477,-1.555,-236.6,113.3,111.6
O9,-1.699,0.869,-2.199,210.8,193.8,163.4
O10,-0.937,2.456,-0.686,52.4,-339.3,-316.4
H11,-0.786,-2.902,1.961,-30.4,-1263.6,-41.6
H12,-1.910,-1.401,1.723,338.3,-223.8,87.5
H13,-0.215,-1.617,2.811,-127.6,-42.9,-110.1
H14,1.712,-0.998,-0.873,-135.6,201.9,56.3
H15,1.215,2.012,0.018,127.1,-293.9,-289.6
H16,0.819,0.844,-2.632,323.0,-166.0,-1193.7

## C#CCc1ccc(CC#N)[nH]1

Energy above the relaxed shape: 137.6 kJ/mol

atom,x (Å),y (Å),z (Å),Fx (kJ/mol/Å),Fy (kJ/mol/Å),Fz (kJ/mol/Å)
C1,-1.703,2.243,1.952,82.1,415.7,160.8
C2,-1.870,1.175,1.518,-160.1,-477.7,-119.9
C3,-2.146,-0.206,1.030,86.5,505.3,-627.9
C4,-0.913,-0.659,0.301,-111.8,-168.4,30.6
C5,-0.524,-1.977,0.064,2.8,244.8,8.8
C6,0.693,-1.823,-0.640,30.0,-737.0,-15.8
C7,0.994,-0.599,-0.794,205.5,708.8,-242.6
C8,2.186,0.138,-1.568,-63.3,-292.8,214.4
C9,2.442,1.387,-0.927,128.2,406.8,188.5
N10,2.642,2.458,-0.440,-71.3,-321.5,-139.8
N11,-0.050,0.195,-0.310,47.9,-205.8,18.7
H12,-1.518,3.214,2.356,-3.4,-18.0,-12.5
H13,-3.001,-0.156,0.203,142.2,10.8,168.8
H14,-2.444,-0.841,1.692,-151.4,-352.8,415.8
H15,-1.039,-2.858,0.336,-25.1,-55.5,23.4
H16,1.269,-2.712,-1.002,-38.2,113.4,33.1
H17,2.030,0.334,-2.585,-71.8,6.5,-146.1
H18,3.046,-0.575,-1.522,-44.2,83.9,14.5
H19,-0.015,1.154,-0.120,15.4,133.5,27.1

## Cc1ccc(CSCc2cccs2)cc1

Energy above the relaxed shape: 1046.2 kJ/mol

atom,x (Å),y (Å),z (Å),Fx (kJ/mol/Å),Fy (kJ/mol/Å),Fz (kJ/mol/Å)
C1,-3.712,-2.213,1.568,113.9,733.2,264.6
C2,-2.350,-1.210,1.214,-1264.4,587.9,-80.2
C3,-1.150,-1.350,1.428,1423.4,-282.1,-23.0
C4,0.000,-0.328,1.107,-1665.4,104.6,-6.7
C5,-0.490,1.002,0.940,918.6,-513.8,160.1
C6,0.583,1.886,0.801,528.5,660.3,-139.1
S7,0.544,2.690,-0.872,-44.7,229.8,67.8
C8,0.670,1.343,-1.947,-204.1,11.3,-165.2
C9,1.864,0.538,-1.866,-90.7,335.6,35.5
C10,1.935,-0.692,-1.556,69.6,-901.4,-200.3
C11,3.318,-1.227,-1.786,30.2,-332.7,391.3
C12,4.218,-0.243,-1.538,54.1,0.9,-171.0
S13,3.358,1.206,-1.719,288.6,348.8,-8.3
C14,-1.667,1.317,0.789,-1476.9,101.6,48.4
C15,-2.830,0.188,1.026,652.1,112.8,-119.1
H16,-3.591,-1.974,2.578,-97.1,-35.6,167.6
H17,-3.091,-2.829,1.297,411.1,-845.1,-293.6
H18,-4.455,-1.762,1.052,-221.8,40.2,-151.1
H19,-0.652,-2.418,1.552,-124.4,186.6,15.0
H20,0.855,-0.513,1.243,1148.0,-272.5,172.2
H21,1.650,1.545,0.595,-134.4,-51.4,153.7
H22,0.789,3.070,1.433,-108.2,-374.1,-121.4
H23,0.470,1.777,-2.948,60.6,-2.5,31.0
H24,-0.234,0.750,-1.841,6.5,-61.9,27.4
H25,1.137,-1.480,-1.670,41.4,129.0,49.7
H26,3.745,-2.360,-1.505,-168.2,274.6,-115.4
H27,5.318,-0.317,-1.617,-88.3,30.6,30.6
H28,-2.088,2.418,0.722,112.2,-230.9,-10.9
H29,-3.789,0.519,0.812,-170.2,15.7,-9.6

## CC(=O)O[C@@H](O)C(=O)CF

Energy above the relaxed shape: 224.0 kJ/mol

atom,x (Å),y (Å),z (Å),Fx (kJ/mol/Å),Fy (kJ/mol/Å),Fz (kJ/mol/Å)
C1,0.698,1.533,2.187,264.4,-211.8,-442.3
C2,0.075,0.578,1.088,1413.8,219.0,459.5
O3,-0.992,0.463,0.927,-1318.7,-156.5,-277.5
O4,1.095,-0.145,0.527,-195.4,-44.9,-83.4
C5,0.518,-1.253,-0.341,395.5,546.5,-400.1
O6,0.451,-2.322,0.290,-488.5,-597.6,308.1
C7,-0.752,-0.889,-1.207,457.4,172.9,238.7
O8,-1.589,-1.674,-1.081,-426.4,-297.6,-56.0
C9,-0.772,0.356,-2.007,94.3,-75.4,5.1
F10,0.411,1.044,-1.900,-34.1,13.2,6.8
H11,-0.031,2.092,2.540,-322.1,228.2,206.5
H12,1.381,2.184,1.620,0.9,-16.6,37.4
H13,1.266,0.953,2.865,31.8,-40.2,79.7
H14,1.391,-1.360,-1.031,-51.8,60.0,-13.2
H15,-0.583,-2.625,0.249,295.7,85.3,27.0
H16,-1.610,0.875,-1.661,-100.0,134.8,50.5
H17,-0.925,0.081,-3.009,-16.8,-19.3,-146.9